Conformers, computed (gas phase, atoms numbered as in the SMILES, hydrogens last, ±0.1 kcal/mol):

N#CN1CCO[C@@H](C(N)=O)C1:

conformer: shape, ΔE (kcal/mol)
- 1: O6-C7-C8-N9 -8°; C7-C8-N9-H17 4°, 0.00
- 2: O6-C7-C8-N9 -9°; C7-C8-N9-H17 3°, 0.29
- 3: O6-C7-C8-N9 -22°; C7-C8-N9-H17 -172°, 2.09
- 4: O6-C7-C8-N9 101°; C7-C8-N9-H17 -178°; hydrogen bond N9-H···N3 2.19 Å, 6.07

N#CN1CCO[C@@H](CN)C1:

- 1: O6-C7-C8-N9 61°; C7-C8-N9-H18 178°, 0.00
- 2: O6-C7-C8-N9 -64°; C7-C8-N9-H18 62°, 0.01
- 3: O6-C7-C8-N9 -60°; C7-C8-N9-H18 -63°, 0.17
- 4: O6-C7-C8-N9 -176°; C7-C8-N9-H18 75°, 0.47
- 5: O6-C7-C8-N9 57°; C7-C8-N9-H18 -51°, 0.96